Calculated isomers (gas phase, 298.15 K)

**C5H5BrO4 (±0.009 eV)**

| isomer | enthalpy above the lowest of these (eV) |
| --- | --- |
| O=C(O)[C@H]1C[C@H](Br)OC1=O | 0.000 |
| O=C(O)[C@H]1C[C@@H](Br)OC1=O | 0.089 |

**C16H13N3O3 (±0.04 eV)**

| isomer | enthalpy above the lowest of these (eV) |
| --- | --- |
| O=C(Oc1ccnc2ncccc12)[C@H](CO)c1ccccn1 | 0.000 |
| Cc1cccnc1[C@](O)(c1cccc2cnccc12)[N+](=O)[O-] | 2.496 |